# Bonds broken and formed (computed, gas phase, 298.15 K, bond dissociation enthalpies in kJ/mol, ±2 kJ/mol)

NNCOc1nnsn1 + Br → Brc1nnsn1 + NNCO: ΔH 47 kJ/mol
  broken: C-O in NNCOc1nnsn1 463, Br-H in Br 365
  formed: C-Br in Brc1nnsn1 342, O-H in NNCO 439

NNCc1[nH]c(C(N)=O)cc1CCCc1onnc1C(Cl)CCBr + CCl → CBr + NNCc1[nH]c(C(N)=O)cc1CCCc1onnc1C(Cl)CCCl: ΔH -11 kJ/mol
  broken: Br-C in NNCc1[nH]c(C(N)=O)cc1CCCc1onnc1C(Cl)CCBr 303, C-Cl in CCl 350
  formed: Br-C in CBr 294, C-Cl in NNCc1[nH]c(C(N)=O)cc1CCCc1onnc1C(Cl)CCCl 370

NNCc1nnc[nH]1 + Cl → ClCc1nnc[nH]1 + NN: ΔH 28 kJ/mol
  broken: C-N in NNCc1nnc[nH]1 245, Cl-H in Cl 431
  formed: C-Cl in ClCc1nnc[nH]1 304, N-H in NN 344

NNc1c[nH]nc1S(N)(=O)=O + [H][H] → NS(=O)(=O)c1cc[nH]n1 + NN: ΔH -37 kJ/mol
  broken: C-N in NNc1c[nH]nc1S(N)(=O)=O 386, H-H in [H][H] 435
  formed: C-H in NS(=O)(=O)c1cc[nH]n1 514, N-H in NN 344